Calculated conformers (gas phase, atoms numbered as in the SMILES, hydrogens last, ±0.1 kcal/mol):

C=C[C@@H](C#N)C[C@@H](Cl)C=C:

conformer: shape | relative energy (kcal/mol)
1: C1-C2-C3-C4 -3°; C2-C3-C6-C7 178°; C3-C6-C7-Cl8 177°; C6-C7-C9-C10 117° | 0.00
2: C1-C2-C3-C4 126°; C2-C3-C6-C7 61°; C3-C6-C7-Cl8 61°; C6-C7-C9-C10 121° | 0.40
3: C1-C2-C3-C4 -12°; C2-C3-C6-C7 54°; C3-C6-C7-Cl8 56°; C6-C7-C9-C10 120° | 0.62
4: C1-C2-C3-C4 123°; C2-C3-C6-C7 -179°; C3-C6-C7-Cl8 177°; C6-C7-C9-C10 117° | 0.62
5: C1-C2-C3-C4 -4°; C2-C3-C6-C7 -54°; C3-C6-C7-Cl8 174°; C6-C7-C9-C10 127° | 1.64

O=C[C@@H](/C=C/CCl)Cc1ccccc1:

1: O1-C2-C3-C4 -120°; C2-C3-C4-C5 -117°; C4-C5-C6-Cl7 -119°; C2-C3-C8-C9 172°; C3-C8-C9-C10 99° | 0.00
2: O1-C2-C3-C4 -10°; C2-C3-C4-C5 -143°; C4-C5-C6-Cl7 114°; C2-C3-C8-C9 166°; C3-C8-C9-C10 92° | 0.05
3: O1-C2-C3-C4 -123°; C2-C3-C4-C5 26°; C4-C5-C6-Cl7 117°; C2-C3-C8-C9 175°; C3-C8-C9-C10 99° | 0.65
4: O1-C2-C3-C4 1°; C2-C3-C4-C5 -130°; C4-C5-C6-Cl7 117°; C2-C3-C8-C9 -67°; C3-C8-C9-C10 88° | 0.68
5: O1-C2-C3-C4 -142°; C2-C3-C4-C5 33°; C4-C5-C6-Cl7 117°; C2-C3-C8-C9 -77°; C3-C8-C9-C10 87° | 1.07